Bond strengths of O=C(O)Cc1c[nH]c2ccccc12 (computed, isolated molecules, 298.15 K, machine-learned potential, ±2 kJ/mol):

bond: radicals formed | bond dissociation enthalpy (kJ/mol)
C-O: O=[C]Cc1c[nH]c2ccccc12 + hydroxyl radical, [OH] | 455.5
C-C: O=[C]O + [CH2]c1c[nH]c2ccccc12 | 331.9
C-C: [CH2]C(=O)O + [c]1c[nH]c2ccccc12 | 441.7
O-H: [O]C(=O)Cc1c[nH]c2ccccc12 + hydrogen atom, [H] | 454.1
C-H: O=C(O)[CH]c1c[nH]c2ccccc12 + hydrogen atom, [H] | 330.8
C-H: O=C(O)Cc1[c][nH]c2ccccc12 + hydrogen atom, [H] | 500.4
N-H: O=C(O)CC1=C[N]c2ccccc21 + hydrogen atom, [H] | 380.7
C-H: O=C(O)Cc1c[nH]c2[c]cccc12 + hydrogen atom, [H] | 474.7
C-H: O=C(O)Cc1c[nH]c2c[c]ccc12 + hydrogen atom, [H] | 471.7
C-H: O=C(O)Cc1c[nH]c2cc[c]cc12 + hydrogen atom, [H] | 472.4
C-H: O=C(O)Cc1c[nH]c2ccc[c]c12 + hydrogen atom, [H] | 470.1